Acidities (calculated, gas phase, 298.15 K, machine-learned potential, ±2 kJ/mol)

CSc1cccc(NC(=O)CF)c1:

{"ion_formed": "CSc1cccc([N-]C(=O)CF)c1", "atom": "N", "deprotonation_enthalpy_kj_per_mol": 1434}
{"ion_formed": "CSc1cccc(NC(=O)[CH-]F)c1", "atom": "C", "deprotonation_enthalpy_kj_per_mol": 1525}

COC(=O)CC(=C=O)C(C)(C)C:

{"ion_formed": "COC(=O)[CH-]C(=C=O)C(C)(C)C", "atom": "C", "deprotonation_enthalpy_kj_per_mol": 1495}